## Enthalpies of isomers of C4H6ClN3O (computed, gas phase, 298.15 K, ±0.19 kcal/mol)

isomer: ΔH relative to the lowest isomer listed (kcal/mol)
[N-]=[N+]=N[C@H]1C[C@H](Cl)CO1: 0.0
[N-]=[N+]=N[C@H]1C[C@@H](Cl)CO1: 0.5